Calculated conformers (isolated molecules, atoms numbered as in the SMILES, hydrogens last, ±0.1 kcal/mol):

CCOc1cc(NC(=O)c2nccnn2)cc2[nH]nnc12:

conformer	shape	energy above the lowest (kcal/mol)
1	C1-C2-O3-C4 -179°; C2-O3-C4-C5 179°; C5-C6-N7-C8 -179°; C6-N7-C8-O9 0°; N7-C8-C10-N11 -179°; hydrogen bond N7-H···N15 2.11 Å	0.00
2	C1-C2-O3-C4 -73°; C2-O3-C4-C5 166°; C5-C6-N7-C8 179°; C6-N7-C8-O9 0°; N7-C8-C10-N11 178°; hydrogen bond N7-H···N15 2.10 Å	0.21
3	C1-C2-O3-C4 74°; C2-O3-C4-C5 -169°; C5-C6-N7-C8 -179°; C6-N7-C8-O9 -1°; N7-C8-C10-N11 1°; hydrogen bond N7-H···N11 2.12 Å	1.76

CCOc1cc(NCF)ccc1NC:

conformer	shape	energy above the lowest (kcal/mol)
1	C1-C2-O3-C4 179°; C2-O3-C4-C5 2°; C5-C6-N7-C8 -6°; C6-N7-C8-F9 69°; C11-C12-N13-C14 21°	0.00
2	C1-C2-O3-C4 -178°; C2-O3-C4-C5 -2°; C5-C6-N7-C8 -173°; C6-N7-C8-F9 -70°; C11-C12-N13-C14 -19°	0.16
3	C1-C2-O3-C4 -78°; C2-O3-C4-C5 -5°; C5-C6-N7-C8 -174°; C6-N7-C8-F9 -69°; C11-C12-N13-C14 -20°	1.39
4	C1-C2-O3-C4 -175°; C2-O3-C4-C5 -93°; C5-C6-N7-C8 -175°; C6-N7-C8-F9 -70°; C11-C12-N13-C14 -19°	1.80
5	C1-C2-O3-C4 -175°; C2-O3-C4-C5 -93°; C5-C6-N7-C8 2°; C6-N7-C8-F9 -69°; C11-C12-N13-C14 -19°	1.90

CCOc1cc(NN)cnn1:

conformer	shape	energy above the lowest (kcal/mol)
1	C1-C2-O3-C4 179°; C2-O3-C4-C5 -179°; C5-C6-N7-N8 -18°; C6-N7-N8-H19 -40°	0.00
2	C1-C2-O3-C4 -81°; C2-O3-C4-C5 179°; C5-C6-N7-N8 -18°; C6-N7-N8-H19 80°	0.35
3	C1-C2-O3-C4 180°; C2-O3-C4-C5 180°; C5-C6-N7-N8 -18°; C6-N7-N8-H19 -97°	0.86
4	C1-C2-O3-C4 180°; C2-O3-C4-C5 -179°; C5-C6-N7-N8 -160°; C6-N7-N8-H19 -82°	1.26

CCOc1cc(NN)nc(C(=O)O[C@H]2C[C@]2(N(C)C)S(N)(=O)=O)c1:

conformer	shape	energy above the lowest (kcal/mol)
1	C1-C2-O3-C4 80°; C2-O3-C4-C5 2°; C5-C6-N7-N8 -167°; C6-N7-N8-H32 24°; N9-C10-C11-O12 177°	0.00
2	C1-C2-O3-C4 179°; C2-O3-C4-C5 180°; C5-C6-N7-N8 167°; C6-N7-N8-H32 -26°; N9-C10-C11-O12 -178°	0.55
3	C1-C2-O3-C4 -179°; C2-O3-C4-C5 -1°; C5-C6-N7-N8 -167°; C6-N7-N8-H32 23°; N9-C10-C11-O12 -178°	0.57
4	C1-C2-O3-C4 -80°; C2-O3-C4-C5 -2°; C5-C6-N7-N8 -24°; C6-N7-N8-H32 -96°; N9-C10-C11-O12 -15°	0.90
5	C1-C2-O3-C4 -79°; C2-O3-C4-C5 -3°; C5-C6-N7-N8 -167°; C6-N7-N8-H32 -90°; N9-C10-C11-O12 175°	2.61

CCOc1cc(NN)nc(C(=O)O[C@H]2C[C@@]2(N(C)C)S(N)(=O)=O)c1:

conformer	shape	energy above the lowest (kcal/mol)
1	C1-C2-O3-C4 -178°; C2-O3-C4-C5 -1°; C5-C6-N7-N8 -164°; C6-N7-N8-H32 -91°; N9-C10-C11-O12 167°; hydrogen bond N21-H···N9 2.13 Å	0.00
2	C1-C2-O3-C4 -179°; C2-O3-C4-C5 -2°; C5-C6-N7-N8 -20°; C6-N7-N8-H32 143°; N9-C10-C11-O12 166°; hydrogen bond N21-H···N9 2.09 Å	0.22
3	C1-C2-O3-C4 79°; C2-O3-C4-C5 4°; C5-C6-N7-N8 162°; C6-N7-N8-H32 92°; N9-C10-C11-O12 -163°; hydrogen bond N21-H···N9 2.04 Å	1.65
4	C1-C2-O3-C4 179°; C2-O3-C4-C5 -178°; C5-C6-N7-N8 165°; C6-N7-N8-H32 -29°; N9-C10-C11-O12 -176°; hydrogen bond N21-H···O12 2.09 Å	2.94
5	C1-C2-O3-C4 -79°; C2-O3-C4-C5 177°; C5-C6-N7-N8 168°; C6-N7-N8-H32 -26°; N9-C10-C11-O12 -32°	5.11

CCOc1cc(NO)ccn1:

conformer	shape	energy above the lowest (kcal/mol)
1	C1-C2-O3-C4 180°; C2-O3-C4-C5 -180°; C5-C6-N7-O8 22°; C6-N7-O8-H19 -119°	0.00
2	C1-C2-O3-C4 -82°; C2-O3-C4-C5 178°; C5-C6-N7-O8 22°; C6-N7-O8-H19 -120°	0.40
3	C1-C2-O3-C4 179°; C2-O3-C4-C5 180°; C5-C6-N7-O8 -156°; C6-N7-O8-H19 -122°	0.41
4	C1-C2-O3-C4 -80°; C2-O3-C4-C5 177°; C5-C6-N7-O8 157°; C6-N7-O8-H19 122°	0.78